Relaxed molecules: computed positions (Å); atoms in the order of the SMILES, hydrogens last

## CO[C@@](O)(C[SiH3])[C@@H]1CO1

21
CO[C@@](O)(C[SiH3])[C@@H]1CO1
C 2.19 0.12 -1.10
O 1.03 -0.64 -0.79
C 0.32 -0.20 0.35
O 1.13 -0.15 1.48
C -0.30 1.18 0.14
Si -1.17 1.42 -1.50
C -0.74 -1.27 0.53
C -1.38 -1.47 1.82
O -0.34 -2.35 1.37
H 2.69 -0.40 -1.91
H 2.86 0.18 -0.24
H 1.94 1.13 -1.43
H 1.26 -1.06 1.75
H -0.99 1.37 0.96
H 0.49 1.93 0.23
H -1.92 2.69 -1.45
H -2.13 0.33 -1.75
H -0.21 1.48 -2.62
H -1.26 -1.57 -0.38
H -2.37 -1.91 1.87
H -1.09 -0.83 2.65

Bonds of each atom but hydrogen, with their lengths:
C1: O2 1.42, H10 1.08, H11 1.09, H12 1.09
O2: C1 1.42, C3 1.41
C3: O2 1.41, O4 1.39, C5 1.53, C7 1.52
O4: C3 1.39, H13 0.96
C5: C3 1.53, Si6 1.87, H14 1.09, H15 1.09
Si6: C5 1.87, H16 1.48, H17 1.47, H18 1.48
C7: C3 1.52, C8 1.45, O9 1.43, H19 1.09
C8: C7 1.45, O9 1.43, H20 1.08, H21 1.09
O9: C7 1.43, C8 1.43

## CC(=O)C/C=C\[C@@H](O)[SiH3]

21
CC(=O)C/C=C\[C@@H](O)[SiH3]
C -0.68 -2.91 -1.72
C -0.73 -1.51 -1.17
O -1.16 -0.59 -1.83
C -0.20 -1.29 0.24
C 1.09 -0.50 0.19
C 1.22 0.83 0.16
C 0.18 1.90 0.21
O -1.16 1.48 0.04
Si 0.22 2.75 1.91
H -1.06 -2.94 -2.74
H -1.27 -3.57 -1.08
H 0.35 -3.27 -1.68
H -0.02 -2.25 0.71
H -0.96 -0.75 0.79
H 1.99 -1.09 0.14
H 2.23 1.22 0.10
H 0.45 2.66 -0.54
H -1.22 0.94 -0.76
H 1.59 3.26 2.16
H -0.12 1.76 2.94
H -0.73 3.87 1.93

Bonds of each atom but hydrogen, with their lengths:
C1: C2 1.50, H10 1.09, H11 1.09, H12 1.09
C2: C1 1.50, O3 1.21, C4 1.52
O3: C2 1.21
C4: C2 1.52, C5 1.51, H13 1.08, H14 1.08
C5: C4 1.51, C6 1.34, H15 1.08
C6: C5 1.34, C7 1.49, H16 1.08
C7: C6 1.49, O8 1.41, Si9 1.90, H17 1.10
O8: C7 1.41, H18 0.97
Si9: C7 1.90, H19 1.48, H20 1.47, H21 1.47